**Computed vibrations (isolated molecules, harmonic)**

**Cc1ccccc1C(=O)NC(F)(F)F, C9H8F3NO**

Frequencies (harmonic, cm-1): 38, 45, 86, 100, 156, 159, 200, 214, 264, 357, 380, 400, 405, 453, 462, 514, 551, 572, 614, 653, 698, 718, 752, 801, 809, 887, 895, 930, 974, 1007, 1017, 1064, 1071, 1102, 1160, 1180, 1190, 1227, 1232, 1289, 1304, 1313, 1332, 1425, 1472, 1491, 1500, 1519, 1539, 1625, 1651, 1780, 3054, 3129, 3136, 3179, 3183, 3197, 3212, 3656
Zero-point energy: 100.5 kcal/mol
Entropy at 298.15 K (vibrations below 60 cm^-1 counted as 60): 465.9 J/(mol K)
Rotational constants (GHz): 1.477, 0.384, 0.332

**Cc1ccccc1C(=O)Nc1cnoc1, C11H10N2O2**

Frequencies (harmonic, cm-1): 38, 52, 79, 89, 151, 158, 207, 218, 263, 351, 354, 396, 408, 459, 482, 520, 566, 604, 657, 660, 718, 735, 751, 803, 823, 830, 872, 889, 908, 917, 928, 969, 1005, 1016, 1033, 1064, 1070, 1107, 1134, 1164, 1180, 1212, 1231, 1277, 1286, 1312, 1325, 1384, 1424, 1472, 1484, 1490, 1500, 1528, 1569, 1625, 1650, 1675, 1738, 3052, 3126, 3135, 3175, 3179, 3195, 3210, 3244, 3322, 3650
Zero-point energy: 121.6 kcal/mol
Entropy at 298.15 K (vibrations below 60 cm^-1 counted as 60): 470.8 J/(mol K)
Rotational constants (GHz): 1.664, 0.300, 0.264

**Cc1ccccc1C(C)(C)CF, C11H15F**

Frequencies (harmonic, cm-1): 60, 92, 96, 153, 203, 236, 260, 286, 309, 322, 335, 356, 382, 433, 466, 502, 552, 561, 630, 712, 740, 770, 803, 867, 882, 944, 964, 964, 1000, 1004, 1012, 1045, 1052, 1059, 1082, 1111, 1153, 1184, 1209, 1226, 1252, 1279, 1293, 1316, 1330, 1401, 1402, 1423, 1433, 1475, 1488, 1500, 1504, 1506, 1516, 1524, 1529, 1540, 1620, 1650, 3042, 3050, 3053, 3064, 3115, 3118, 3122, 3131, 3133, 3152, 3170, 3171, 3188, 3205, 3230
Zero-point energy: 147.2 kcal/mol
Entropy at 298.15 K (vibrations below 60 cm^-1 counted as 60): 442.8 J/(mol K)
Rotational constants (GHz): 1.584, 0.668, 0.554

**Cc1ccccc1[C@@H](C)[C@@H]1Cc2ccccc2[C@@H]1C(F)(F)F, C19H19F3**

Frequencies (harmonic, cm-1): 38, 47, 54, 66, 92, 102, 133, 148, 177, 191, 206, 223, 229, 252, 272, 298, 311, 330, 363, 396, 433, 438, 459, 492, 517, 529, 537, 547, 570, 600, 616, 644, 649, 717, 739, 748, 760, 765, 771, 807, 834, 846, 878, 883, 893, 911, 953, 956, 964, 996, 1002, 1006, 1010, 1035, 1044, 1060, 1074, 1087, 1099, 1116, 1131, 1147, 1160, 1173, 1177, 1178, 1196, 1197, 1213, 1229, 1240, 1255, 1275, 1286, 1305, 1319, 1322, 1336, 1344, 1354, 1360, 1399, 1406, 1414, 1419, 1480, 1491, 1494, 1498, 1502, 1507, 1511, 1520, 1532, 1627, 1634, 1654, 1657, 3031, 3032, 3038, 3041, 3069, 3084, 3100, 3102, 3109, 3120, 3126, 3170, 3176, 3178, 3186, 3190, 3195, 3204, 3206
Zero-point energy: 210.5 kcal/mol
Entropy at 298.15 K (vibrations below 60 cm^-1 counted as 60): 584.7 J/(mol K)
Rotational constants (GHz): 0.564, 0.187, 0.178

**Cc1ccccc1[C@@H](C)[C@@H]1Cc2ccccc2[C@H]1C(F)(F)F, C19H19F3**

Frequencies (harmonic, cm-1): 22, 34, 47, 56, 66, 88, 120, 145, 182, 192, 203, 214, 244, 252, 265, 300, 316, 333, 368, 384, 433, 449, 464, 482, 515, 526, 537, 546, 567, 598, 614, 635, 694, 724, 736, 742, 761, 766, 777, 818, 843, 870, 875, 883, 894, 903, 955, 962, 965, 981, 999, 1001, 1010, 1027, 1043, 1056, 1060, 1078, 1097, 1111, 1122, 1135, 1155, 1172, 1178, 1184, 1191, 1202, 1212, 1227, 1239, 1255, 1286, 1296, 1304, 1311, 1318, 1319, 1338, 1356, 1369, 1384, 1404, 1416, 1421, 1478, 1487, 1496, 1498, 1504, 1506, 1509, 1520, 1532, 1627, 1635, 1653, 1656, 3030, 3040, 3053, 3058, 3074, 3079, 3092, 3104, 3116, 3123, 3124, 3170, 3174, 3177, 3184, 3190, 3194, 3205, 3206
Zero-point energy: 210.3 kcal/mol
Entropy at 298.15 K (vibrations below 60 cm^-1 counted as 60): 589.7 J/(mol K)
Rotational constants (GHz): 0.412, 0.230, 0.204

**Cc1ccccc1[C@@H](C)[C@H]1Cc2ccccc2[C@H]1C(F)(F)F, C19H19F3**

Frequencies (harmonic, cm-1): 29, 41, 53, 71, 77, 92, 135, 150, 184, 188, 205, 222, 228, 249, 266, 277, 311, 325, 371, 397, 434, 450, 458, 477, 517, 532, 536, 549, 562, 592, 611, 646, 649, 712, 741, 745, 764, 767, 782, 807, 834, 846, 882, 883, 892, 907, 953, 960, 968, 998, 1000, 1001, 1010, 1038, 1044, 1058, 1063, 1083, 1104, 1127, 1136, 1144, 1151, 1173, 1174, 1177, 1194, 1197, 1213, 1232, 1244, 1260, 1265, 1288, 1302, 1318, 1320, 1334, 1337, 1357, 1375, 1396, 1407, 1416, 1420, 1478, 1488, 1497, 1498, 1502, 1509, 1509, 1520, 1532, 1627, 1634, 1653, 1657, 3016, 3034, 3040, 3042, 3081, 3096, 3102, 3106, 3119, 3126, 3130, 3166, 3172, 3178, 3186, 3189, 3195, 3204, 3206
Zero-point energy: 210.4 kcal/mol
Entropy at 298.15 K (vibrations below 60 cm^-1 counted as 60): 587.6 J/(mol K)
Rotational constants (GHz): 0.466, 0.201, 0.166